## Computed bond dissociation enthalpies of COCC(=O)CC1CO1 (gas phase, 298.15 K, machine-learned potential, ±2 kJ/mol)

bond	radicals formed	bond dissociation enthalpy (kJ/mol)
C-O	[CH3] + [O]CC(=O)CC1CO1	348
C-O	C[O] + [CH2]C(=O)CC1CO1	326
C-C	[CH2]OC + O=[C]CC1CO1	333
C-C	COC[C]=O + [CH2]C1CO1	339
C-C	[CH2]C(=O)COC + [CH]1CO1	373
C-H	[CH2]OCC(=O)CC1CO1 + [H]	406
C-H	CO[CH]C(=O)CC1CO1 + [H]	351
C-H	COCC(=O)[CH]C1CO1 + [H]	376
C-H	COCC(=O)C[C]1CO1 + [H]	428
C-H	COCC(=O)CC1[CH]O1 + [H]	434